Enthalpies of isomers (computed, isolated molecules, 298.15 K):

C11H12OS (±0.2 kcal/mol):

isomer,ΔH relative to the lowest isomer listed (kcal/mol)
CC(=O)/C=C/[C@@H]1C[C@H]1c1cccs1,0.5
CC(=O)/C=C/[C@@H]1C[C@@H]1c1cccs1,0.0
CC(=O)/C=C\[C@@H]1C[C@@H]1c1cccs1,2.0
CC(=O)/C=C\[C@@H]1C[C@H]1c1cccs1,1.8

C14H24N6O2 (±0.9 kcal/mol):

isomer,ΔH relative to the lowest isomer listed (kcal/mol)
CC(=O)[C@@]1(NC(=O)n2cnnn2)CCCC[C@H](C(C)C)CN1,7.7
Cc1cn(C(=O)O[C@@H]2CC[C@@H]3CCNCN[C@]3(NN)C2)cn1,0.0